# Vibrations, calculated (gas phase, harmonic)

## O=C(OCCO)OCc1ccc(C(F)(F)F)cc1, C11H11F3O4

Frequencies (harmonic, cm-1): 5, 17, 22, 38, 66, 83, 92, 131, 169, 188, 213, 240, 288, 309, 347, 373, 374, 409, 417, 422, 489, 515, 565, 585, 602, 645, 649, 722, 751, 775, 806, 834, 858, 871, 876, 910, 962, 982, 995, 1011, 1040, 1045, 1090, 1106, 1131, 1132, 1153, 1179, 1207, 1208, 1241, 1246, 1279, 1293, 1312, 1339, 1358, 1359, 1391, 1403, 1427, 1444, 1452, 1499, 1506, 1509, 1561, 1632, 1671, 1800, 3033, 3072, 3093, 3116, 3134, 3154, 3185, 3201, 3214, 3215, 3833
Zero-point energy: 567 kJ/mol
Entropy at 298.15 K (vibrations below 60 cm^-1 counted as 60): 557.3 J/(mol K)
Rotational constants (GHz): 0.892, 0.148, 0.141

## C=C[C@@H](CC)OC(=O)Cc1ccc(C#N)cc1, C14H15NO2

Frequencies (harmonic, cm-1): 13, 22, 32, 43, 69, 86, 109, 123, 145, 169, 218, 242, 261, 308, 319, 364, 407, 408, 414, 454, 468, 519, 548, 556, 620, 655, 678, 694, 726, 779, 795, 837, 855, 878, 892, 918, 955, 964, 976, 979, 992, 1002, 1018, 1042, 1058, 1106, 1124, 1150, 1156, 1200, 1213, 1217, 1228, 1291, 1294, 1313, 1318, 1323, 1327, 1350, 1370, 1400, 1420, 1445, 1470, 1484, 1485, 1504, 1516, 1547, 1613, 1659, 1698, 1791, 2281, 3038, 3042, 3080, 3084, 3104, 3121, 3122, 3147, 3148, 3162, 3189, 3189, 3210, 3211, 3242
Zero-point energy: 682 kJ/mol
Entropy at 298.15 K (vibrations below 60 cm^-1 counted as 60): 553.6 J/(mol K)
Rotational constants (GHz): 0.973, 0.238, 0.218

## N#CC(N)(N)Cc1ccc(N)cc1, C9H12N4

Frequencies (harmonic, cm-1): 42, 66, 80, 142, 190, 198, 259, 284, 293, 320, 330, 355, 394, 418, 424, 446, 504, 541, 581, 621, 635, 652, 708, 750, 797, 832, 847, 860, 869, 898, 913, 959, 975, 996, 1035, 1070, 1102, 1146, 1153, 1203, 1225, 1240, 1289, 1308, 1341, 1360, 1372, 1379, 1473, 1480, 1561, 1632, 1652, 1658, 1661, 1676, 2278, 3056, 3117, 3168, 3173, 3184, 3190, 3484, 3493, 3568, 3574, 3583, 3671
Zero-point energy: 543 kJ/mol
Entropy at 298.15 K (vibrations below 60 cm^-1 counted as 60): 459.9 J/(mol K)
Rotational constants (GHz): 1.746, 0.461, 0.411

## C[C@@H]1SC[C@@H](/C=N/O)[C@H](N)[C@@H]1S, C7H14N2OS2

Frequencies (harmonic, cm-1): 61, 91, 119, 138, 166, 200, 215, 226, 240, 267, 300, 312, 345, 354, 376, 400, 414, 432, 510, 554, 575, 628, 716, 730, 792, 819, 889, 907, 924, 959, 972, 997, 1013, 1036, 1053, 1102, 1110, 1137, 1156, 1191, 1222, 1246, 1260, 1276, 1298, 1306, 1319, 1337, 1353, 1404, 1410, 1416, 1440, 1468, 1496, 1503, 1645, 1698, 2667, 3017, 3023, 3032, 3041, 3044, 3056, 3098, 3105, 3121, 3135, 3499, 3598, 3842
Zero-point energy: 561 kJ/mol
Entropy at 298.15 K (vibrations below 60 cm^-1 counted as 60): 473.2 J/(mol K)
Rotational constants (GHz): 1.181, 0.462, 0.382

## C[C@@H]1SC[C@@H](/C=N\O)[C@H](N)[C@H]1S, C7H14N2OS2

Frequencies (harmonic, cm-1): 53, 68, 84, 144, 185, 191, 201, 228, 245, 268, 282, 303, 327, 355, 364, 392, 422, 435, 517, 537, 572, 707, 716, 740, 788, 844, 877, 881, 910, 922, 933, 996, 1026, 1045, 1088, 1091, 1128, 1150, 1157, 1177, 1207, 1231, 1240, 1278, 1282, 1317, 1334, 1352, 1365, 1377, 1386, 1411, 1413, 1470, 1501, 1504, 1664, 1704, 2683, 2985, 3015, 3036, 3042, 3044, 3051, 3119, 3126, 3145, 3188, 3486, 3576, 3848
Zero-point energy: 561 kJ/mol
Entropy at 298.15 K (vibrations below 60 cm^-1 counted as 60): 479.3 J/(mol K)
Rotational constants (GHz): 1.073, 0.494, 0.359